Calculated forces (eV/Å, ±0.009) and positions (Å), distorted molecules. Atoms in the order of the SMILES, hydrogens last

## C=CO[C@H](/C=C\CC(C)=O)[C@@H]1CO1

Energy above the relaxed shape: 0.770 eV

atom Fx Fy Fz x y z
C1 3.182 0.157 -0.530 -3.022 -1.355 1.605
C2 -5.098 -1.251 0.296 -1.839 -1.953 1.208
O3 3.414 2.602 0.023 -0.667 -1.469 1.084
C4 0.289 -1.289 -1.231 -0.449 -0.051 1.522
C5 0.492 -1.407 3.162 -1.062 0.975 0.577
C6 -0.996 2.407 -3.542 -0.925 0.965 -0.702
C7 1.908 -3.378 0.705 -0.205 0.106 -1.622
C8 -0.381 -1.381 -0.279 1.065 0.732 -2.203
C9 -2.519 -0.411 -0.910 2.111 -0.245 -2.761
O10 0.502 1.303 -0.072 1.184 1.918 -2.248
C11 -1.329 0.829 -0.191 1.051 0.036 1.706
C12 1.078 -0.047 0.924 1.729 1.306 1.421
O13 0.653 0.023 -0.628 1.807 0.184 0.544
H14 -1.036 -0.552 0.076 -3.884 -1.947 1.621
H15 -0.250 -0.342 -0.008 -3.038 -0.299 1.869
H16 -0.007 0.604 0.359 -1.868 -3.005 0.865
H17 -0.592 0.252 0.969 -0.885 -0.006 2.488
H18 -0.227 0.375 0.056 -1.624 1.740 1.072
H19 0.116 -0.473 0.577 -1.379 1.818 -1.252
H20 -0.530 1.354 -1.009 0.135 -0.851 -1.068
H21 -0.164 0.232 0.212 -0.788 -0.248 -2.482
H22 0.530 1.019 0.805 1.616 -1.060 -3.383
H23 0.708 -0.797 1.259 2.581 -0.700 -1.945
H24 0.779 0.691 -0.713 2.822 0.267 -3.343
H25 0.305 -0.375 0.381 1.442 -0.630 2.442
H26 -0.806 -0.090 -0.716 2.657 1.512 2.007
H27 -0.021 -0.057 0.023 1.186 2.155 1.029

## C/N=C(\CSC)OC(F)(F)F

Energy above the relaxed shape: 6.210 eV

atom Fx Fy Fz x y z
C1 -14.031 -4.347 9.344 -1.703 -1.378 -0.832
N2 3.560 6.821 0.669 -1.063 -1.222 0.360
C3 2.592 -5.337 7.319 -0.635 0.049 0.259
C4 -3.585 6.474 4.719 -0.657 1.070 -0.690
S5 5.104 -1.205 -8.046 0.313 0.949 -1.921
C6 -0.980 -2.545 2.905 1.993 0.947 -1.285
O7 -3.816 0.448 -4.331 0.377 0.502 1.443
C8 -0.615 -2.857 -7.553 0.641 -0.372 2.422
F9 4.737 3.279 6.503 1.385 0.248 3.123
F10 -2.829 -1.104 2.419 -0.367 -0.888 2.954
F11 0.116 -0.337 0.325 1.354 -1.413 1.868
H12 3.213 -1.501 -0.267 -2.823 -0.720 -0.862
H13 1.552 3.085 -1.605 -2.300 -2.565 -0.576
H14 5.569 -0.308 -10.399 -1.326 -1.427 -1.639
H15 -1.115 -2.912 -0.179 -0.392 2.192 -0.215
H16 -0.036 -0.172 0.238 -1.654 1.209 -1.126
H17 0.261 -0.118 0.082 2.157 1.840 -0.689
H18 -0.198 2.249 -0.670 2.102 -0.049 -0.651
H19 0.501 0.384 -1.473 2.729 0.772 -2.013

## O=C[C@H]([SiH3])/C=C\C1CCC1

Energy above the relaxed shape: 4.006 eV

atom Fx Fy Fz x y z
O1 5.567 2.058 0.375 -4.024 1.071 1.157
C2 -7.164 -0.510 2.546 -2.800 1.542 1.361
C3 1.740 -2.592 -1.841 -1.606 1.178 0.699
Si4 -1.604 -2.810 0.055 -1.078 2.585 -0.569
C5 1.037 2.589 -1.520 -1.685 -0.338 0.051
C6 -13.402 1.269 -0.082 -0.531 -1.070 -0.352
C7 12.114 2.347 4.243 0.679 -0.795 -0.064
C8 2.961 0.458 0.068 1.738 -0.790 -1.164
C9 -2.267 -4.927 -6.970 2.829 -1.504 -0.117
C10 -1.431 0.622 4.000 1.609 -1.978 0.561
H11 0.090 -1.089 -1.982 -2.732 2.268 2.302
H12 0.420 0.083 0.319 -0.818 1.208 1.438
H13 -0.155 1.744 0.661 -1.040 3.728 0.226
H14 0.767 0.491 0.172 -2.178 2.447 -1.597
H15 0.620 -0.116 -0.612 0.269 2.239 -0.920
H16 1.578 -1.029 0.835 -2.724 -0.370 -0.420
H17 0.437 -1.245 -0.815 -0.877 -1.924 -0.862
H18 -1.664 -1.651 -1.149 1.022 0.144 0.584
H19 -0.269 -0.715 -0.388 1.520 -1.415 -2.001
H20 -0.473 -0.186 0.273 2.090 0.173 -1.577
H21 2.537 3.054 2.403 3.373 -0.805 0.307
H22 -1.293 2.333 1.319 3.489 -2.383 -0.635
H23 0.625 -0.368 -0.821 1.100 -2.917 0.385
H24 -0.772 0.190 -1.089 1.775 -1.985 1.692

## C[S@](=O)/C(=C/c1ccco1)C1CC1

Energy above the relaxed shape: 5.618 eV

atom Fx Fy Fz x y z
C1 -6.321 0.662 -3.240 -0.407 -0.247 -3.284
S2 4.694 0.501 1.940 0.475 0.903 -2.482
O3 -1.630 0.971 0.443 1.923 0.487 -2.815
C4 -4.297 2.121 -2.748 0.183 0.322 -0.763
C5 4.978 1.915 -7.731 1.095 -0.258 -0.056
C6 0.058 -6.159 8.420 1.194 -0.664 1.147
C7 -3.049 3.201 0.158 2.254 -1.398 1.826
C8 -2.022 -3.592 4.290 1.706 -1.650 3.075
C9 3.499 -0.116 3.015 0.255 -1.547 2.980
O10 0.283 2.476 -3.579 -0.030 -0.987 1.875
C11 2.456 -0.096 -0.453 -1.273 0.598 -0.381
C12 7.263 -3.205 3.708 -1.985 1.941 -0.621
C13 8.782 5.137 -2.854 -1.502 1.538 0.705
H14 2.661 -0.160 -0.646 -1.584 -0.109 -2.970
H15 0.916 -1.585 0.027 -0.203 -1.238 -3.038
H16 0.433 -0.977 2.335 -0.438 0.045 -4.433
H17 -2.628 0.250 0.947 2.183 -0.323 -0.609
H18 1.243 -0.185 -0.475 3.265 -1.272 1.596
H19 -0.677 1.624 -3.119 2.127 -2.197 4.094
H20 0.805 -0.448 -0.709 -0.536 -1.537 3.759
H21 -0.881 -0.621 -0.282 -1.814 -0.303 -0.263
H22 2.596 3.372 -2.412 -1.462 2.604 -1.109
H23 -9.685 -0.653 -2.067 -2.866 1.859 -0.833
H24 -3.073 -1.463 -1.759 -0.492 2.083 1.236
H25 -6.403 -2.972 6.793 -2.089 1.197 1.314

## C[Si](C)(C)[C@H]1CC[C@@H]([C@H]2CO2)C1

Energy above the relaxed shape: 0.211 eV

atom Fx Fy Fz x y z
C1 -3.634 -2.972 2.235 1.959 2.547 0.564
Si2 0.443 0.354 0.117 0.882 1.716 -0.767
C3 -0.042 -0.037 -0.035 0.081 3.049 -1.804
C4 -0.045 -0.044 -0.044 1.998 0.670 -1.847
C5 0.072 0.101 0.134 -0.454 0.637 -0.013
C6 0.043 0.003 -0.050 -1.366 -0.079 -1.052
C7 -0.025 0.006 0.007 -1.502 -1.535 -0.566
C8 0.021 -0.008 0.009 -1.081 -1.506 0.904
C9 -0.015 -0.003 0.025 -0.695 -2.847 1.444
C10 -0.004 -0.004 -0.027 -0.933 -3.218 2.837
O11 0.016 0.013 0.002 -1.767 -3.730 1.792
C12 -0.024 -0.023 0.020 0.063 -0.491 0.897
H13 2.570 2.084 -1.205 2.682 3.133 0.189
H14 -0.023 0.688 -0.585 2.375 1.734 1.215
H15 0.645 -0.150 -0.599 1.273 3.110 1.248
H16 0.000 0.003 -0.002 -0.571 3.678 -1.197
H17 -0.002 -0.010 0.008 0.831 3.693 -2.266
H18 -0.011 0.017 -0.010 -0.524 2.616 -2.603
H19 0.002 0.002 0.001 2.512 -0.098 -1.268
H20 -0.011 0.001 0.010 2.761 1.291 -2.319
H21 0.015 -0.011 -0.006 1.440 0.173 -2.642
H22 0.004 -0.025 -0.007 -1.087 1.288 0.603
H23 -0.013 0.010 0.005 -2.336 0.412 -1.103
H24 -0.007 0.005 0.010 -0.950 -0.052 -2.061
H25 0.013 -0.003 0.000 -0.810 -2.179 -1.114
H26 0.012 0.002 -0.003 -2.502 -1.941 -0.705
H27 -0.005 0.004 0.000 -1.903 -1.116 1.511
H28 0.004 -0.002 -0.009 0.121 -3.342 0.923
H29 -0.009 0.007 0.010 -1.415 -2.503 3.492
H30 0.007 -0.005 -0.001 -0.302 -3.954 3.318
H31 0.004 0.001 -0.001 0.951 -0.966 0.467
H32 0.002 -0.003 -0.010 0.329 -0.140 1.895

## N#Cc1ccc(C[C@](N)(O)C(F)F)cc1

Energy above the relaxed shape: 0.636 eV

atom Fx Fy Fz x y z
N1 -2.783 -2.286 1.478 -4.396 -3.285 1.553
C2 3.575 2.717 -1.813 -3.606 -2.601 1.134
C3 -2.724 -1.226 0.876 -2.533 -1.768 0.570
C4 -1.986 2.086 2.017 -2.630 -0.416 0.664
C5 0.568 -1.315 -0.803 -1.658 0.411 0.165
C6 0.490 -1.354 -0.406 -0.582 -0.134 -0.534
C7 0.294 -1.835 1.612 0.506 0.730 -1.148
C8 0.310 0.628 1.045 1.549 1.101 -0.082
N9 -2.315 -1.772 -0.643 2.128 -0.020 0.574
O10 -1.758 -0.311 -1.787 0.911 1.998 0.847
C11 0.054 -0.932 0.203 2.664 1.913 -0.714
F12 0.166 0.070 -0.671 3.314 1.153 -1.608
F13 0.258 0.266 0.540 3.578 2.239 0.225
C14 -0.810 1.200 0.372 -0.513 -1.549 -0.672
C15 3.164 -2.559 -1.438 -1.550 -2.338 -0.143
H16 1.351 -0.485 -0.994 -3.508 0.007 1.256
H17 -0.212 1.837 0.294 -1.721 1.440 0.249
H18 -0.037 0.352 0.060 0.994 0.163 -1.945
H19 -0.431 1.458 -0.813 0.048 1.608 -1.480
H20 1.085 0.520 0.850 2.880 0.184 1.165
H21 1.014 0.792 -0.690 1.403 -0.573 1.086
H22 1.285 0.225 1.112 1.492 2.242 1.532
H23 -0.159 0.577 -0.534 2.293 2.816 -1.144
H24 -0.050 -0.183 -0.085 0.332 -1.977 -1.187
H25 -0.348 1.527 0.222 -1.459 -3.461 -0.261

## C=C[C@H](O/C=C\Cc1ccccc1)OC(C)=O

Energy above the relaxed shape: 0.486 eV

atom Fx Fy Fz x y z
C1 1.134 -1.620 0.020 1.771 -4.324 1.344
C2 -1.069 0.594 -0.162 1.519 -3.217 0.674
C3 1.431 -1.021 0.084 0.390 -2.285 1.078
O4 -0.917 0.266 -0.617 -0.431 -2.107 0.003
C5 0.750 1.010 -3.084 -1.592 -1.404 0.307
C6 -1.066 -0.238 1.519 -2.106 -0.543 -0.606
C7 -0.887 1.257 0.635 -1.512 -0.180 -1.937
C8 1.595 0.754 0.428 -0.903 1.201 -1.848
C9 -1.081 -1.164 -0.603 -1.468 2.325 -2.441
C10 1.580 0.745 0.835 -0.883 3.567 -2.401
C11 -0.594 -1.761 0.345 0.332 3.749 -1.720
C12 -0.749 1.630 -0.961 0.935 2.624 -1.075
C13 -1.506 -1.636 -0.465 0.349 1.396 -1.160
O14 -0.557 0.348 0.635 1.022 -1.048 1.397
C15 0.596 1.094 0.765 0.493 -0.396 2.464
C16 -0.457 0.389 -2.427 1.151 0.964 2.630
O17 0.185 -0.242 -0.641 -0.355 -0.810 3.217
H18 -0.971 0.888 0.435 2.584 -5.028 1.011
H19 0.143 0.226 -0.250 1.206 -4.630 2.226
H20 0.047 0.035 0.173 2.038 -2.951 -0.241
H21 0.102 -0.018 0.075 -0.161 -2.640 1.948
H22 -0.777 -0.226 1.575 -1.997 -1.608 1.240
H23 1.004 -0.554 -0.492 -3.044 -0.023 -0.272
H24 0.982 -0.976 -0.492 -0.761 -0.876 -2.166
H25 0.058 -0.230 0.239 -2.265 -0.159 -2.733
H26 0.279 0.015 0.289 -2.396 2.205 -3.014
H27 -0.289 0.157 -0.224 -1.326 4.420 -2.875
H28 0.363 0.653 -0.008 0.774 4.710 -1.651
H29 0.613 0.088 0.306 1.850 2.749 -0.548
H30 -0.104 0.430 -0.058 0.812 0.508 -0.714
H31 0.009 0.129 0.565 0.886 1.394 3.570
H32 -0.522 -0.002 0.262 2.237 0.910 2.445
H33 0.676 -1.021 1.298 0.718 1.638 1.792